Bond lengths and angles (computed, isolated molecules, atoms numbered as in the SMILES, hydrogens last):

**C=C[C@H](C=O)/C=C/Oc1ccccc1**

| bond | length (Å) |
| --- | --- |
| C1=C2 | 1.331 |
| C2-C3 | 1.502 |
| C3-C4 | 1.522 |
| C4=O5 | 1.204 |
| C3-C6 | 1.499 |
| C6=C7 | 1.330 |
| C7-O8 | 1.364 |
| O8-C9 | 1.375 |
| C9:C10 | 1.390 |
| C10:C11 | 1.393 |
| C11:C12 | 1.388 |
| C12:C13 | 1.393 |
| C13:C14 | 1.387 |
| C14:C9 | 1.391 |
| C1-H15 | 1.081 |
| C1-H16 | 1.080 |
| C2-H17 | 1.082 |
| C3-H18 | 1.099 |
| C4-H19 | 1.105 |
| C6-H20 | 1.083 |
| C7-H21 | 1.085 |
| C10-H22 | 1.080 |
| C11-H23 | 1.081 |
| C12-H24 | 1.080 |
| C13-H25 | 1.081 |
| C14-H26 | 1.080 |

| angle | value (degrees) |
| --- | --- |
| C1-C2-C3 | 124.5 |
| C2-C3-C4 | 111.8 |
| C2-C3-C6 | 114.4 |
| C4-C3-C6 | 108.7 |
| C3-C4-O5 | 125.0 |
| C3-C6-C7 | 122.3 |
| C6-C7-O8 | 121.4 |
| C7-O8-C9 | 117.0 |
| O8-C9-C10 | 122.7 |
| O8-C9-C14 | 116.3 |
| C10-C9-C14 | 120.9 |
| C9-C10-C11 | 119.0 |
| C10-C11-C12 | 120.7 |
| C11-C12-C13 | 119.5 |

**C=C(C)C(=C=O)CO**

| bond | length (Å) |
| --- | --- |
| C1=C2 | 1.339 |
| C2-C3 | 1.501 |
| C2-C4 | 1.469 |
| C4=C5 | 1.324 |
| C5=O6 | 1.162 |
| C4-C7 | 1.507 |
| C7-O8 | 1.418 |
| C1-H9 | 1.080 |
| C1-H10 | 1.079 |
| C3-H11 | 1.087 |
| C3-H12 | 1.092 |
| C3-H13 | 1.091 |
| C7-H14 | 1.089 |
| C7-H15 | 1.093 |
| O8-H16 | 0.959 |

| angle | value (degrees) |
| --- | --- |
| C1-C2-C3 | 122.1 |
| C1-C2-C4 | 121.2 |
| C3-C2-C4 | 116.8 |
| C2-C4-C5 | 120.1 |
| C2-C4-C7 | 123.0 |
| C5-C4-C7 | 116.8 |
| C4-C5-O6 | 178.7 |
| C4-C7-O8 | 113.5 |

**NCc1cn(C[C@H](O)CS[C@@H]2CC[C@H]3CCC[C@H]3NC2)nn1**

| bond | length (Å) |
| --- | --- |
| N1-C2 | 1.460 |
| C2-C3 | 1.496 |
| C3:C4 | 1.375 |
| C4:N5 | 1.350 |
| N5-C6 | 1.456 |
| C6-C7 | 1.523 |
| C7-O8 | 1.412 |
| C7-C9 | 1.520 |
| C9-S10 | 1.809 |
| S10-C11 | 1.823 |
| C11-C12 | 1.527 |
| C12-C13 | 1.530 |
| C13-C14 | 1.521 |
| C14-C15 | 1.532 |
| C15-C16 | 1.524 |
| C16-C17 | 1.527 |
| C17-C18 | 1.538 |
| C18-N19 | 1.457 |
| N19-C20 | 1.457 |
| N5:N21 | 1.339 |
| N21:N22 | 1.305 |
| N22:C3 | 1.359 |
| C20-C11 | 1.522 |
| C18-C14 | 1.557 |
| N1-H23 | 1.012 |
| N1-H24 | 1.012 |
| C2-H25 | 1.090 |
| C2-H26 | 1.090 |
| C4-H27 | 1.075 |
| C6-H28 | 1.089 |
| C6-H29 | 1.088 |
| C7-H30 | 1.099 |
| O8-H31 | 0.968 |
| C9-H32 | 1.089 |
| C9-H33 | 1.091 |
| C11-H34 | 1.089 |
| C12-H35 | 1.092 |
| C12-H36 | 1.095 |
| C13-H37 | 1.092 |
| C13-H38 | 1.093 |
| C14-H39 | 1.095 |
| C15-H40 | 1.094 |
| C15-H41 | 1.090 |
| C16-H42 | 1.089 |
| C16-H43 | 1.092 |
| C17-H44 | 1.089 |
| C17-H45 | 1.093 |
| C18-H46 | 1.099 |
| N19-H47 | 1.010 |
| C20-H48 | 1.101 |
| C20-H49 | 1.089 |

| angle | value (degrees) |
| --- | --- |
| N1-C2-C3 | 114.9 |
| C2-C3-C4 | 130.8 |
| C2-C3-N22 | 121.2 |
| C4-C3-N22 | 107.9 |
| C3-C4-N5 | 104.8 |
| C4-N5-C6 | 129.4 |
| C4-N5-N21 | 110.4 |
| C6-N5-N21 | 120.2 |
| N5-C6-C7 | 111.0 |
| C6-C7-O8 | 111.6 |
| C6-C7-C9 | 112.0 |
| O8-C7-C9 | 107.9 |
| C7-C9-S10 | 116.9 |
| C9-S10-C11 | 104.9 |

**O=S(=O)(Nc1cccc2c3c(cnc12)CCCN3)c1ncco1**

| bond | length (Å) |
| --- | --- |
| O1=S2 | 1.421 |
| S2=O3 | 1.420 |
| S2-N4 | 1.614 |
| N4-C5 | 1.410 |
| C5:C6 | 1.373 |
| C6:C7 | 1.410 |
| C7:C8 | 1.372 |
| C8:C9 | 1.415 |
| C9:C10 | 1.430 |
| C10:C11 | 1.388 |
| C11:C12 | 1.404 |
| C12:N13 | 1.315 |
| N13:C14 | 1.358 |
| C11-C15 | 1.507 |
| C15-C16 | 1.524 |
| C16-C17 | 1.519 |
| C17-N18 | 1.453 |
| S2-C19 | 1.773 |
| C19:N20 | 1.289 |
| N20:C21 | 1.390 |
| C21:C22 | 1.351 |
| C22:O23 | 1.365 |
| C14:C5 | 1.426 |
| O23:C19 | 1.346 |
| C14:C9 | 1.410 |
| N18-C10 | 1.371 |
| N4-H24 | 1.020 |
| C6-H25 | 1.079 |
| C7-H26 | 1.080 |
| C8-H27 | 1.081 |
| C12-H28 | 1.085 |
| C15-H29 | 1.093 |
| C15-H30 | 1.091 |
| C16-H31 | 1.091 |
| C16-H32 | 1.089 |
| C17-H33 | 1.096 |
| C17-H34 | 1.089 |
| N18-H35 | 1.004 |
| C21-H36 | 1.074 |
| C22-H37 | 1.073 |

| angle | value (degrees) |
| --- | --- |
| O1-S2-O3 | 121.7 |
| O1-S2-N4 | 110.1 |
| O1-S2-C19 | 105.9 |
| O3-S2-N4 | 106.8 |
| O3-S2-C19 | 107.6 |
| N4-S2-C19 | 103.1 |
| S2-N4-C5 | 124.1 |
| N4-C5-C6 | 124.8 |
| N4-C5-C14 | 114.4 |
| C6-C5-C14 | 120.8 |
| C5-C6-C7 | 119.3 |
| C6-C7-C8 | 121.4 |
| C7-C8-C9 | 120.2 |
| C8-C9-C10 | 123.6 |

**CC(C)(C)c1cnc(F)nc1**

| bond | length (Å) |
| --- | --- |
| C1-C2 | 1.527 |
| C2-C3 | 1.532 |
| C2-C4 | 1.532 |
| C2-C5 | 1.519 |
| C5:C6 | 1.390 |
| C6:N7 | 1.339 |
| N7:C8 | 1.312 |
| C8-F9 | 1.322 |
| C8:N10 | 1.319 |
| N10:C11 | 1.332 |
| C11:C5 | 1.396 |
| C1-H12 | 1.090 |
| C1-H13 | 1.090 |
| C1-H14 | 1.090 |
| C3-H15 | 1.090 |
| C3-H16 | 1.090 |
| C3-H17 | 1.090 |
| C4-H18 | 1.090 |
| C4-H19 | 1.090 |
| C4-H20 | 1.090 |
| C6-H21 | 1.080 |
| C11-H22 | 1.083 |

| angle | value (degrees) |
| --- | --- |
| C1-C2-C3 | 108.6 |
| C1-C2-C4 | 108.6 |
| C1-C2-C5 | 111.5 |
| C3-C2-C4 | 109.4 |
| C3-C2-C5 | 109.3 |
| C4-C2-C5 | 109.3 |
| C2-C5-C6 | 124.3 |
| C2-C5-C11 | 121.3 |
| C6-C5-C11 | 114.5 |
| C5-C6-N7 | 123.3 |
| C6-N7-C8 | 114.8 |
| N7-C8-F9 | 115.6 |
| N7-C8-N10 | 129.2 |
| F9-C8-N10 | 115.2 |

**CP(C)C(=O)/C=C/[C@H](O)CCl**

| bond | length (Å) |
| --- | --- |
| C1-P2 | 1.826 |
| P2-C3 | 1.844 |
| P2-C4 | 1.870 |
| C4=O5 | 1.217 |
| C4-C6 | 1.481 |
| C6=C7 | 1.335 |
| C7-C8 | 1.502 |
| C8-O9 | 1.405 |
| C8-C10 | 1.522 |
| C10-Cl11 | 1.788 |
| C1-H12 | 1.089 |
| C1-H13 | 1.088 |
| C1-H14 | 1.089 |
| C3-H15 | 1.089 |
| C3-H16 | 1.090 |
| C3-H17 | 1.089 |
| C6-H18 | 1.083 |
| C7-H19 | 1.086 |
| C8-H20 | 1.094 |
| O9-H21 | 0.963 |
| C10-H22 | 1.085 |
| C10-H23 | 1.087 |

| angle | value (degrees) |
| --- | --- |
| C1-P2-C3 | 100.6 |
| C1-P2-C4 | 97.9 |
| C3-P2-C4 | 97.6 |
| P2-C4-O5 | 121.5 |
| P2-C4-C6 | 118.1 |
| O5-C4-C6 | 120.4 |
| C4-C6-C7 | 123.0 |
| C6-C7-C8 | 124.2 |
| C7-C8-O9 | 113.6 |
| C7-C8-C10 | 111.0 |
| O9-C8-C10 | 111.5 |
| C8-C10-Cl11 | 110.5 |